Conformers (computed, isolated molecules, atoms numbered as in the SMILES, hydrogens last, ±0.4 kJ/mol)

FC/N=C/C=C/c1cccs1:

conformer: shape | energy above the lowest (kJ/mol)
1: F1-C2-N3-C4 0°; N3-C4-C5-C6 180°; C5-C6-C7-C8 -180° | 0.00
2: F1-C2-N3-C4 0°; N3-C4-C5-C6 -179°; C5-C6-C7-C8 -2° | 4.21
3: F1-C2-N3-C4 0°; N3-C4-C5-C6 -2°; C5-C6-C7-C8 180° | 9.97
4: F1-C2-N3-C4 180°; N3-C4-C5-C6 -180°; C5-C6-C7-C8 -180° | 16.27
5: F1-C2-N3-C4 132°; N3-C4-C5-C6 -179°; C5-C6-C7-C8 2° | 17.05

FC/N=C\C=C\c1cccs1:

1: F1-C2-N3-C4 179°; N3-C4-C5-C6 180°; C5-C6-C7-C8 180° | 0.00
2: F1-C2-N3-C4 -180°; N3-C4-C5-C6 -180°; C5-C6-C7-C8 -1° | 4.84
3: F1-C2-N3-C4 -157°; N3-C4-C5-C6 -29°; C5-C6-C7-C8 178° | 13.77
4: F1-C2-N3-C4 -159°; N3-C4-C5-C6 -27°; C5-C6-C7-C8 -6° | 18.58
5: F1-C2-N3-C4 -11°; N3-C4-C5-C6 -40°; C5-C6-C7-C8 179° | 22.33

F/N=C/C=C/Br:

conformer: shape; energy above the lowest (kJ/mol)
1: N2-C3-C4-C5 -180°; 0.00
2: N2-C3-C4-C5 2°; 12.04

F/N=C/C=C\Br:

1: N2-C3-C4-C5 -179°; 0.00
2: N2-C3-C4-C5 -2°; 19.71